## Bond dissociation enthalpy by substituent (computed, isolated molecules, 298.15 K, ±1.9 kJ/mol)

substituent: molecule | product | bond dissociation enthalpy (kJ/mol)
4-(trifluoromethyl)phenyl: NCC(CCl)c1ccc(C(F)(F)F)cc1 | NCC([CH]Cl)c1ccc(C(F)(F)F)cc1 + [H] | 407
phenoxy: NCC(CCl)Oc1ccccc1 | NCC([CH]Cl)Oc1ccccc1 + [H] | 408
H: NCCCCl | NCC[CH]Cl + [H] | 409
carboxy: NCC(CCl)C(=O)O | NCC([CH]Cl)C(=O)O + [H] | 411
hydroxy: NCC(O)CCl | NCC(O)[CH]Cl + [H] | 411
carboxymethyl: NCC(CCl)CC(=O)O | NCC([CH]Cl)CC(=O)O + [H] | 411
cyano: N#CC(CN)CCl | N#CC([CH]Cl)CN + [H] | 413